Conformers (computed, isolated molecules, atoms numbered as in the SMILES, hydrogens last, ±0.1 kcal/mol)

C1CC[C@@H]2[C@@H](C1)CC[C@H]1CCN[C@]12CC1CC[C@H]2NCN[C@@H]2CC1:

conformer: shape | energy above the lowest (kcal/mol)
1: N12-C13-C14-C15 -60°; C13-C14-C15-C16 -94° | 0.00
2: N12-C13-C14-C15 -84°; C13-C14-C15-C16 65° | 0.04
3: N12-C13-C14-C15 -17°; C13-C14-C15-C16 172° | 1.09
4: N12-C13-C14-C15 46°; C13-C14-C15-C16 -87° | 1.63
5: N12-C13-C14-C15 74°; C13-C14-C15-C16 -69° | 4.53

C1CC[C@@H]2[C@H](C1)CC[C@@H]1CCN[C@]12C[C@H]1CC[C@@H]2NCN[C@@H]2CC1:

1: N12-C13-C14-C15 2°; C13-C14-C15-C16 75° | 0.00
2: N12-C13-C14-C15 48°; C13-C14-C15-C16 155° | 2.84
3: N12-C13-C14-C15 42°; C13-C14-C15-C16 143° | 3.09
4: N12-C13-C14-C15 -67°; C13-C14-C15-C16 73° | 4.28
5: N12-C13-C14-C15 12°; C13-C14-C15-C16 74° | 4.61

C1CC[C@@H]2[C@H](C1)CC[C@@H]1CCNCC[C@H]12:

1: C15 on C4 axial; C7 on C5 equatorial; C3 on C4 equatorial; C6 on C5 axial; C10 on C9 equatorial; C14 on C15 equatorial | 0.00
2: differs in other angles | 3.23
3: differs in other angles | 4.93
4: differs in other angles | 6.88

C1CC[C@@H]2[C@@H](C1)CC[C@@H]1CCOCC[C@H]12:

1: C15 on C4 equatorial; C7 on C5 equatorial; C3 on C4 equatorial; C6 on C5 equatorial; C10 on C9 equatorial; C14 on C15 equatorial | 0.00
2: C15 on C4 equatorial; C7 on C5 equatorial; C3 on C4 equatorial; C6 on C5 equatorial; C10 on C9 equatorial; C14 on C15 equatorial | 1.09
3: differs in other angles | 5.51
4: differs in other angles | 7.23

C1CC[C@@H]2[C@@H](C1)CC[C@H]1CCOCC[C@@H]12:

1: differs in other angles | 0.00
2: differs in other angles | 1.50
3: differs in other angles | 2.98
4: differs in other angles | 5.60
5: differs in other angles | 6.98

C1CC[C@@H]2[C@@H](C1)CC[C@H]1CCOCC[C@H]12:

1: C15 on C4 equatorial; C7 on C5 equatorial; C3 on C4 equatorial; C6 on C5 equatorial; C10 on C9 axial; C14 on C15 equatorial | 0.00
2: C15 on C4 equatorial; C7 on C5 equatorial; C3 on C4 equatorial; C6 on C5 equatorial; C10 on C9 axial; C14 on C15 equatorial | 2.73
3: differs in other angles | 5.88